Computed bond dissociation enthalpy by substituent (gas phase, 298.15 K, ±0.02 eV):

substituent: molecule | product | bond dissociation enthalpy (eV)
isopropyl: CCC(NC(=O)c1ccccc1)C(C)C | CCC(NC(=O)c1[c]cccc1)C(C)C + [H] | 4.767
amino: CCC(N)NC(=O)c1ccccc1 | CCC(N)NC(=O)c1[c]cccc1 + [H] | 4.786
bromo: CCC(Br)NC(=O)c1ccccc1 | CCC(Br)NC(=O)c1[c]cccc1 + [H] | 4.795
H: CCCNC(=O)c1ccccc1 | CCCNC(=O)c1[c]cccc1 + [H] | 4.796
dimethylamino: CCC(NC(=O)c1ccccc1)N(C)C | CCC(NC(=O)c1[c]cccc1)N(C)C + [H] | 4.796
methoxy: CCC(NC(=O)c1ccccc1)OC | CCC(NC(=O)c1[c]cccc1)OC + [H] | 4.799
carbamoyl: CCC(NC(=O)c1ccccc1)C(N)=O | CCC(NC(=O)c1[c]cccc1)C(N)=O + [H] | 4.807
aminomethyl: CCC(CN)NC(=O)c1ccccc1 | CCC(CN)NC(=O)c1[c]cccc1 + [H] | 4.814
carboxy: CCC(NC(=O)c1ccccc1)C(=O)O | CCC(NC(=O)c1[c]cccc1)C(=O)O + [H] | 4.821
methylthio: CCC(NC(=O)c1ccccc1)SC | CCC(NC(=O)c1[c]cccc1)SC + [H] | 4.822
acetamido: CCC(NC(C)=O)NC(=O)c1ccccc1 | CCC(NC(C)=O)NC(=O)c1[c]cccc1 + [H] | 4.828
acetyl: CCC(NC(=O)c1ccccc1)C(C)=O | CCC(NC(=O)c1[c]cccc1)C(C)=O + [H] | 4.914

silyl: C=CCCC([SiH3])C(=O)O | C=CCCC([SiH3])C([O])=O + [H] | 4.721
H: C=CCCCC(=O)O | C=CCCCC([O])=O + [H] | 4.747
4-chlorophenyl: C=CCCC(C(=O)O)c1ccc(Cl)cc1 | C=CCCC(C([O])=O)c1ccc(Cl)cc1 + [H] | 4.764
4-(trifluoromethyl)phenyl: C=CCCC(C(=O)O)c1ccc(C(F)(F)F)cc1 | C=CCCC(C([O])=O)c1ccc(C(F)(F)F)cc1 + [H] | 4.770
4-nitrophenyl: C=CCCC(C(=O)O)c1ccc([N+](=O)[O-])cc1 | C=CCCC(C([O])=O)c1ccc([N+](=O)[O-])cc1 + [H] | 4.775
carboxymethyl: C=CCCC(CC(=O)O)C(=O)O | C=CCCC(CC(=O)O)C([O])=O + [H] | 4.777

tert-butyl: COc1cc(C(C)(C)C)no1 | COc1[c]c(C(C)(C)C)no1 + [H] | 5.248
acetoxy: COc1cc(OC(C)=O)no1 | COc1[c]c(OC(C)=O)no1 + [H] | 5.283
H: COc1ccno1 | COc1[c]cno1 + [H] | 5.283
benzyl: COc1cc(Cc2ccccc2)no1 | COc1[c]c(Cc2ccccc2)no1 + [H] | 5.284
methyl: COc1cc(C)no1 | COc1[c]c(C)no1 + [H] | 5.311
ethynyl: C#Cc1cc(OC)on1 | C#Cc1[c]c(OC)on1 + [H] | 5.314
acetyl: COc1cc(C(C)=O)no1 | COc1[c]c(C(C)=O)no1 + [H] | 5.345
carbamoyl: COc1cc(C(N)=O)no1 | COc1[c]c(C(N)=O)no1 + [H] | 5.357
methylsulfinyl: COc1cc(S(C)=O)no1 | COc1[c]c(S(C)=O)no1 + [H] | 5.365